**Conformers, computed (gas phase, atoms numbered as in the SMILES, hydrogens last, ±0.4 kJ/mol)**

**CC(C)(C)[C@H]1C[C@@H](S(N)(=O)=O)C[C@H]2CCC[C@]2(F)[C@@H](B(O)O)C1**

conformer	shape	energy above the lowest (kJ/mol)
1	C1-C2-C5-C6 -59°; C6-C7-S8-N9 -59°; C7-S8-N9-H37 115°; C17-C19-B20-O21 -148°; C19-B20-O21-H49 -176°	0.0
2	C1-C2-C5-C6 -178°; C6-C7-S8-N9 68°; C7-S8-N9-H37 116°; C17-C19-B20-O21 -64°; C19-B20-O21-H49 179°	22.9
3	C1-C2-C5-C6 -56°; C6-C7-S8-N9 70°; C7-S8-N9-H37 -68°; C17-C19-B20-O21 -65°; C19-B20-O21-H49 179°	27.3
4	C1-C2-C5-C6 66°; C6-C7-S8-N9 -59°; C7-S8-N9-H37 113°; C17-C19-B20-O21 75°; C19-B20-O21-H49 178°	28.5

**CN(C)C[C@H](C(=O)O)c1ccc(Cl)cc1**

conformer	shape	energy above the lowest (kJ/mol)
1	C1-N2-C4-C5 159°; N2-C4-C5-C6 -62°; C4-C5-C6-O7 -142°; C5-C6-O8-H25 -6°; C4-C5-C9-C10 -103°; hydrogen bond O8-H···N2 1.74 Å	0.0
2	C1-N2-C4-C5 -78°; N2-C4-C5-C6 -60°; C4-C5-C6-O7 -50°; C5-C6-O8-H25 179°; C4-C5-C9-C10 65°	3.2
3	C1-N2-C4-C5 -150°; N2-C4-C5-C6 57°; C4-C5-C6-O7 144°; C5-C6-O8-H25 5°; C4-C5-C9-C10 -67°; hydrogen bond O8-H···N2 1.72 Å	3.4
4	C1-N2-C4-C5 -168°; N2-C4-C5-C6 176°; C4-C5-C6-O7 -32°; C5-C6-O8-H25 177°; C4-C5-C9-C10 -118°	7.7

**C[C@@H]1C[C@](O)(NOCN)C1**

conformer	shape	energy above the lowest (kJ/mol)
1	C3-C4-O5-H17 174°; C3-C4-N6-O7 -179°; C4-N6-O7-C8 125°; N6-O7-C8-N9 68°; O7-C8-N9-H21 57°	0.0
2	C3-C4-O5-H17 -69°; C3-C4-N6-O7 -60°; C4-N6-O7-C8 125°; N6-O7-C8-N9 68°; O7-C8-N9-H21 -63°	4.9
3	C3-C4-O5-H17 -76°; C3-C4-N6-O7 76°; C4-N6-O7-C8 -125°; N6-O7-C8-N9 -180°; O7-C8-N9-H21 60°	5.1
4	C3-C4-O5-H17 167°; C3-C4-N6-O7 -46°; C4-N6-O7-C8 -139°; N6-O7-C8-N9 68°; O7-C8-N9-H21 -62°	7.0

**COc1ccc([C@H]2N[C@H]2c2cccs2)cc1**

conformer	shape	energy above the lowest (kJ/mol)
1	C1-O2-C3-C4 -1°; C5-C6-C7-N8 180°; N8-C9-C10-C11 -16°	0.0
2	C1-O2-C3-C4 179°; C5-C6-C7-N8 -163°; N8-C9-C10-C11 -1°	0.1
3	C1-O2-C3-C4 -180°; C5-C6-C7-N8 6°; N8-C9-C10-C11 166°	0.7
4	C1-O2-C3-C4 179°; C5-C6-C7-N8 -6°; N8-C9-C10-C11 152°	1.0
5	C1-O2-C3-C4 179°; C5-C6-C7-N8 32°; N8-C9-C10-C11 -5°	9.3

**NCc1ccc2ccc(C(F)(F)F)nc2c1**

conformer	shape	energy above the lowest (kJ/mol)
1	H17-N1-C2-C3 -174°; N1-C2-C3-C4 51°; C8-C9-C10-F11 6°	0.0
2	H17-N1-C2-C3 174°; N1-C2-C3-C4 -51°; C8-C9-C10-F11 -45°	0.9
3	H17-N1-C2-C3 -61°; N1-C2-C3-C4 72°; C8-C9-C10-F11 -8°	2.5
4	H17-N1-C2-C3 70°; N1-C2-C3-C4 -165°; C8-C9-C10-F11 -125°	2.7

**CSc1[nH]c(C)c(N)c1SCOC(F)(F)F**

conformer	shape	energy above the lowest (kJ/mol)
1	C1-S2-C3-N4 -99°; C5-C7-N8-H24 -27°; C7-C9-S10-C11 70°; C9-S10-C11-O12 76°; S10-C11-O12-C13 -161°	0.0
2	C1-S2-C3-N4 -108°; C5-C7-N8-H24 -49°; C7-C9-S10-C11 -97°; C9-S10-C11-O12 70°; S10-C11-O12-C13 -161°	0.1
3	C1-S2-C3-N4 -98°; C5-C7-N8-H24 -26°; C7-C9-S10-C11 70°; C9-S10-C11-O12 75°; S10-C11-O12-C13 -157°	0.5
4	C1-S2-C3-N4 -107°; C5-C7-N8-H24 61°; C7-C9-S10-C11 -98°; C9-S10-C11-O12 68°; S10-C11-O12-C13 87°	2.0
5	C1-S2-C3-N4 104°; C5-C7-N8-H24 -159°; C7-C9-S10-C11 79°; C9-S10-C11-O12 73°; S10-C11-O12-C13 -146°	4.8